# Conformers (calculated, isolated molecules, atoms numbered as in the SMILES, hydrogens last, from a machine-learned potential, ±0.1 kcal/mol)

## COC(=O)COC(=N)COc1ccccc1

conformer: shape | relative energy (kcal/mol)
1: C1-O2-C3-O4 1°; O2-C3-C5-O6 172°; C3-C5-O6-C7 -71°; C5-O6-C7-N8 -9°; O6-C7-C9-O10 -172° | 0.00
2: C1-O2-C3-O4 -4°; O2-C3-C5-O6 -14°; C3-C5-O6-C7 -71°; C5-O6-C7-N8 -4°; O6-C7-C9-O10 172° | 2.00
3: C1-O2-C3-O4 0°; O2-C3-C5-O6 180°; C3-C5-O6-C7 180°; C5-O6-C7-N8 0°; O6-C7-C9-O10 180° | 2.86
4: C1-O2-C3-O4 -1°; O2-C3-C5-O6 -17°; C3-C5-O6-C7 176°; C5-O6-C7-N8 -2°; O6-C7-C9-O10 173° | 3.67
5: C1-O2-C3-O4 0°; O2-C3-C5-O6 -28°; C3-C5-O6-C7 173°; C5-O6-C7-N8 0°; O6-C7-C9-O10 -173° | 3.74

## CC(C)(C)[C@]1(Cl)COC[C@H]1C[C@H]1C[C@@H]2CCN[C@H]2CN1

1: C1-C2-C5-Cl6 173°; C9-C10-C11-C12 -72°; C10-C11-C12-C13 169° | 0.00
2: C1-C2-C5-Cl6 -48°; C9-C10-C11-C12 -53°; C10-C11-C12-C13 173° | 1.15
3: C1-C2-C5-Cl6 -168°; C9-C10-C11-C12 -50°; C10-C11-C12-C13 176° | 1.78
4: C1-C2-C5-Cl6 -66°; C9-C10-C11-C12 -162°; C10-C11-C12-C13 69° | 2.22

## CC(C)(C)[C@]1(Cl)COC[C@H]1C[C@@H]1C[C@H]2CCN[C@@H]2CN1

1: C1-C2-C5-Cl6 -67°; C9-C10-C11-C12 -164°; C10-C11-C12-C13 -170°; C11 on C12 axial; C15 on C14 equatorial; N17 on C18 equatorial | 0.00
2: C1-C2-C5-Cl6 173°; C9-C10-C11-C12 -85°; C10-C11-C12-C13 -177°; C11 on C12 axial; C15 on C14 equatorial; N17 on C18 equatorial | 0.23
3: C1-C2-C5-Cl6 73°; C9-C10-C11-C12 -52°; C10-C11-C12-C13 -60°; C11 on C12 axial; C15 on C14 equatorial; N17 on C18 equatorial | 1.94
4: C1-C2-C5-Cl6 54°; C9-C10-C11-C12 -89°; C10-C11-C12-C13 -178°; C11 on C12 axial; C15 on C14 equatorial; N17 on C18 equatorial | 2.21
5: C1-C2-C5-Cl6 -173°; C9-C10-C11-C12 -121°; C10-C11-C12-C13 -171°; C11 on C12 axial; C15 on C14 equatorial; N17 on C18 equatorial | 3.03

## CC(C)(C)[C@]1(Cl)COC[C@H]1C[C@@H]1C[C@@H]2CCN[C@@H]2CN1

1: C1-C2-C5-Cl6 -67°; C9-C10-C11-C12 -164°; C10-C11-C12-C13 -173°; C11 on C12 equatorial; C15 on C14 equatorial; N17 on C18 axial | 0.00
2: C1-C2-C5-Cl6 -68°; C9-C10-C11-C12 -67°; C10-C11-C12-C13 -66°; C11 on C12 equatorial; C15 on C14 equatorial; N17 on C18 axial | 1.85
3: C1-C2-C5-Cl6 173°; C9-C10-C11-C12 -64°; C10-C11-C12-C13 -68°; C11 on C12 equatorial; C15 on C14 equatorial; N17 on C18 axial | 4.07
4: C1-C2-C5-Cl6 -179°; C9-C10-C11-C12 -105°; C10-C11-C12-C13 -179°; C11 on C12 equatorial; C15 on C14 equatorial; N17 on C18 axial | 5.49

## O=C(CCC#COC(F)(F)F)Nc1ccccc1

1: O1-C2-C3-C4 -68°; C2-C3-C4-C5 -64°; C6-O7-C8-F9 -179°; O1-C2-N12-C13 4°; C2-N12-C13-C14 174° | 0.00
2: O1-C2-C3-C4 73°; C2-C3-C4-C5 66°; C6-O7-C8-F9 63°; O1-C2-N12-C13 -3°; C2-N12-C13-C14 11° | 0.35
3: O1-C2-C3-C4 1°; C2-C3-C4-C5 -179°; C6-O7-C8-F9 61°; O1-C2-N12-C13 1°; C2-N12-C13-C14 -1° | 0.93
4: O1-C2-C3-C4 0°; C2-C3-C4-C5 178°; C6-O7-C8-F9 60°; O1-C2-N12-C13 0°; C2-N12-C13-C14 0° | 0.93
5: O1-C2-C3-C4 -1°; C2-C3-C4-C5 -180°; C6-O7-C8-F9 -179°; O1-C2-N12-C13 0°; C2-N12-C13-C14 0° | 0.94

## COc1ccc(OCc2cncc(/C=N/O)n2)cn1

1: C1-O2-C3-C4 180°; C5-C6-O7-C8 179°; C6-O7-C8-C9 -72°; O7-C8-C9-C10 -23°; C12-C13-C14-N15 0° | 0.00
2: C1-O2-C3-C4 -180°; C5-C6-O7-C8 -179°; C6-O7-C8-C9 178°; O7-C8-C9-C10 -3°; C12-C13-C14-N15 -2° | 0.07
3: C1-O2-C3-C4 180°; C5-C6-O7-C8 -4°; C6-O7-C8-C9 -70°; O7-C8-C9-C10 -32°; C12-C13-C14-N15 1° | 0.58
4: C1-O2-C3-C4 180°; C5-C6-O7-C8 179°; C6-O7-C8-C9 -179°; O7-C8-C9-C10 -79°; C12-C13-C14-N15 -1° | 1.33